Calculated bond dissociation enthalpies of C#CCC1=CC1 (gas phase, 298.15 K, ±0.018 eV)

bond  radicals formed                      bond dissociation enthalpy (eV)
C-H   C#C[CH]C1=CC1 + hydrogen atom ([H])  3.380
C-C   C#C[CH2] + [C]1=CC1                  3.858
C-H   C#CCC1=C[CH]1 + hydrogen atom ([H])  4.311
C-C   [C]#C + [CH2]C1=CC1                  4.679
C-H   C#CCC1=[C]C1 + hydrogen atom ([H])   4.750
C-H   [C]#CCC1=CC1 + hydrogen atom ([H])   5.787